Isomers (calculated, isolated molecules, 298.15 K)

C10H16BN3O3S (±3 kJ/mol):

isomer: relative enthalpy (kJ/mol)
CSc1c(NN)cccc1B(O)O[C@H](N)C(C)=O: 0.0
ON[C@]1(B(O)OCSc2ccccn2)CCNC1: 121.6

C12H17NSi (±3 kJ/mol):

C[Si](C)(C)Cc1cccc(CC#N)c1: 0.0
C[Si](C)(C)c1cccc(CCC#N)c1: 7.1
C[Si](C)(C)CCc1ccc(C#N)cc1: 7.7
C[Si](C)(C)C#CCc1ccc(N)cc1: 108.6
C[Si](C)(C)C=C=Cc1ccc(N)cc1: 113.4
C[Si](C)(C)CC#Cc1ccc(N)cc1: 118.6
C[Si](C)(C)[C@H]1C=C(c2ccncc2)C1: 138.1
Nc1ccc([C@H]2CCC=C[C@@H]2[SiH3])cc1: 144.4
C[Si](C)(C)CC=C=Cc1ccncc1: 153.6
C[Si](C)(C)C1=C[C@H]1c1ccc(N)cc1: 191.8
C[Si](C)(C)[C@H]1C=C1c1ccc(N)cc1: 208.3
C=C[C@H]([SiH3])N/C=C\c1ccc(C)cc1: 244.8

C10H15OP (±2 kJ/mol):

CP(C)[C@@H]1C=C[C@H]([C@H]2CO2)C=C1: 0.0
C#CCC(=C)CO/C=C/P(C)C: 112.3
C#C/C=C/CO[C@H](C=C)P(C)C: 131.8

C3H7BrFN (±1.2 kJ/mol):

N[C@H](Br)CCF: 0.0
N[C@H](CF)CBr: 18.5
NC[C@H](Br)CF: 21.6
NCC[C@H](F)Br: 22.1